**Binding of pairs of molecules, calculated (gas phase, best geometry found, against the relaxed molecules far apart, ±0.4 kJ/mol)**

pair	energy gained on contact (kJ/mol)	closest contact
NC1C=CC=C1 with dimethyl ether, COC	19.9	H···O 2.11 Å
CSCC#N with methyl formate, COC=O	20.2	H···O 2.35 Å
O=C(O)N(O)[SiH3] with dimethyl ether, COC	46.2	H···O 1.67 Å
methylammonium, C[NH3+] with methanethiol, CS	64.2	H···S 2.20 Å